Heats of reaction (calculated, gas phase, 298.15 K, ±0.03 eV)

reaction: type; ΔH (eV); Gibbs energy of reaction (eV)
C#CCC(N)CS + chlorine, ClCl -> C#CC(Cl)C(N)CS + hydrogen chloride, Cl: chlorination of a saturated carbon; -1.166; -1.133
C#CCC(N)CSC + chlorine, ClCl -> C#CC(Cl)C(N)CSC + hydrogen chloride, Cl: chlorination of a saturated carbon; -1.157; -1.126
C#CCC(N)C[N+](=O)[O-] + methane, C -> C#CCCN + CC[N+](=O)[O-]: exchange of groups with methane; 0.221; 0.105
C=CCC(N)CC + chlorine, ClCl -> C=CC(Cl)C(N)CC + hydrogen chloride, Cl: chlorination of a saturated carbon; -1.303; -1.271